## Isomers, calculated (isolated molecules, 298.15 K)

### C13H16N2 (±0.03 eV)

{"isomer": "CC(C)c1ccc(-c2ccc(N)cc2)[nH]1", "enthalpy_above_the_lowest_of_these_ev": 0.000}
{"isomer": "N#CN1CCC(Cc2ccccc2)CC1", "enthalpy_above_the_lowest_of_these_ev": 0.672}
{"isomer": "CN(C)c1ccc(Cc2ccccc2)[nH]1", "enthalpy_above_the_lowest_of_these_ev": 0.865}
{"isomer": "CN(C)c1cccc2cc(C3CC3)[nH]c12", "enthalpy_above_the_lowest_of_these_ev": 1.332}
{"isomer": "C#CN1CCN(Cc2ccccc2)CC1", "enthalpy_above_the_lowest_of_these_ev": 2.804}

### C10H18F2 (±0.01 eV)

{"isomer": "CC(C)[C@@H]1CC[C@@H](C(F)F)CC1", "enthalpy_above_the_lowest_of_these_ev": 0.000}
{"isomer": "CC(C)[C@@H]1CC[C@H](C(F)F)CC1", "enthalpy_above_the_lowest_of_these_ev": 0.063}

### C8H15N3O2 (±0.01 eV)

{"isomer": "N#C[C@@]1([C@H](N)CCO)C[C@H](NO)C1", "enthalpy_above_the_lowest_of_these_ev": 0.000}
{"isomer": "N#C[C@@]1([C@H](N)CCO)C[C@@H](NO)C1", "enthalpy_above_the_lowest_of_these_ev": 0.077}

### C5H7F3N2O (±0.02 eV)

{"isomer": "NC(=O)C/N=C/CC(F)(F)F", "enthalpy_above_the_lowest_of_these_ev": 0.000}
{"isomer": "NC(=O)C/C=N/CC(F)(F)F", "enthalpy_above_the_lowest_of_these_ev": 0.037}
{"isomer": "N#CC[C@](N)(O)CC(F)(F)F", "enthalpy_above_the_lowest_of_these_ev": 0.118}
{"isomer": "N#CCC[C@](N)(O)C(F)(F)F", "enthalpy_above_the_lowest_of_these_ev": 0.183}
{"isomer": "C/N=C(\\CC(N)=O)C(F)(F)F", "enthalpy_above_the_lowest_of_these_ev": 0.259}
{"isomer": "N#C[C@H](CN)COC(F)(F)F", "enthalpy_above_the_lowest_of_these_ev": 0.547}
{"isomer": "N#C[C@](O)(CCN)C(F)(F)F", "enthalpy_above_the_lowest_of_these_ev": 0.578}
{"isomer": "CC(=O)N[C@H]1N[C@@H]1C(F)(F)F", "enthalpy_above_the_lowest_of_these_ev": 0.754}
{"isomer": "CC(=O)N[C@H]1C[N@]1C(F)(F)F", "enthalpy_above_the_lowest_of_these_ev": 0.755}
{"isomer": "COC[C@](N)(C#N)C(F)(F)F", "enthalpy_above_the_lowest_of_these_ev": 1.154}
{"isomer": "[N-]=[N+]=CC[C@H](O)CC(F)(F)F", "enthalpy_above_the_lowest_of_these_ev": 1.824}
{"isomer": "CC(=O)N[N@]1C[C@H]1C(F)(F)F", "enthalpy_above_the_lowest_of_these_ev": 1.858}